**Calculated electron affinities of radicals (gas phase, 298.15 K, machine-learned potential, ±0.4 kcal/mol)**

radical: anion, electron affinity (kcal/mol)
C[C](N)C#N: C[C-](N)C#N, 18.5
CC([NH])C#N: CC([NH-])C#N, 37.9